**Reaction enthalpies from bond strengths (calculated, gas phase, 298.15 K, bond dissociation enthalpies in kcal/mol, machine-learned potential, ±0.6 kcal/mol)**

O=C(CCc1ccccc1)ON=CCCO + methane (C) -> CC(=O)ON=CCCO + ethylbenzene (CCc1ccccc1); broken C-C in O=C(CCc1ccccc1)ON=CCCO 93.1, C-H in methane (C) 104.7; formed C-C in CC(=O)ON=CCCO 92.8, C-H in ethylbenzene (CCc1ccccc1) 101.8; ΔH 197.8 - 194.6 = 3.2 kcal/mol

O=C(CCc1ccccc1)ON=CS + hydrogen ([H][H]) -> ON=CS + O=CCCc1ccccc1; broken O-C in O=C(CCc1ccccc1)ON=CS 76.1, H-H in hydrogen ([H][H]) 104.1; formed O-H in ON=CS 86.8, C-H in O=CCCc1ccccc1 89.1; ΔH 180.2 - 175.9 = 4.3 kcal/mol